**Conformers of C=CC1C=COC=C1 (calculated, gas phase, atoms numbered as in the SMILES, hydrogens last, machine-learned potential, ±0.4 kJ/mol)**

conformer: shape; ΔE (kJ/mol)
1: C1-C2-C3-C4 120°; 0.00
2: C1-C2-C3-C4 112°; 2.91

16
C=CC1C=COC=C1 conformer 1, 0.00 kJ/mol
C -1.4001 -2.2927 -0.3925
C -0.7271 -1.3194 0.2185
C -0.1551 -0.1169 -0.4873
C -0.7437 1.1596 0.0498
C -0.0158 2.1046 0.6402
O 1.3407 2.0609 0.8108
C 1.9586 0.9578 0.2893
C 1.3388 -0.0498 -0.3208
H -1.5741 -2.2654 -1.4605
H -1.7922 -3.1376 0.1544
H -0.5599 -1.3591 1.2897
H -0.4033 -0.2189 -1.5493
H -1.8105 1.3152 -0.0222
H -0.4271 3.0161 1.0432
H 3.0263 1.0093 0.4299
H 1.9443 -0.8636 -0.6932

16
C=CC1C=COC=C1 conformer 2, 2.91 kJ/mol
C -1.7951 1.4238 -0.4326
C -1.6389 0.2721 0.2158
C -0.4883 -0.6890 0.0248
C 0.3757 -0.7264 1.2576
C 1.6640 -0.3948 1.2471
O 2.3704 -0.0237 0.1355
C 1.6709 -0.0548 -1.0387
C 0.3803 -0.3579 -1.1525
H -2.6422 2.0637 -0.2335
H -1.0777 1.7574 -1.1699
H -2.3703 -0.0246 0.9604
H -0.9320 -1.6808 -0.1239
H -0.0649 -1.0063 2.2040
H 2.2917 -0.3924 2.1235
H 2.3070 0.1900 -1.8742
H -0.0507 -0.3564 -2.1434